Bonds broken and formed (calculated, isolated molecules, 298.15 K, bond dissociation enthalpies in kJ/mol, ±2 kJ/mol)

NC(=O)CC(CO)OC(F)(F)F + ammonia (N) → NC(F)(F)F + NC(=O)CC(O)CO
Broken: C-O in NC(=O)CC(CO)OC(F)(F)F 426.3, N-H in ammonia (N) 448.6
Formed: C-N in NC(F)(F)F 436.3, O-H in NC(=O)CC(O)CO 449.8
ΔH = 874.9 - 886.1 = -11.2 kJ/mol